Reaction energies, computed (isolated molecules, 298.15 K, from a machine-learned potential, ±0.7 kcal/mol)

reaction	type	heat of reaction (kcal/mol)
Nc1cncc(C(F)(F)F)c1 + nitric acid (O[N+](=O)[O-]) -> Nc1cnc([N+](=O)[O-])c(C(F)(F)F)c1 + water (O)	nitration of the aromatic ring with nitric acid	-22.9
Nc1cncc(C(F)(F)F)c1 + methane (C) -> Cc1cncc(N)c1 + fluoroform (FC(F)F)	exchange of groups with methane	4.3